Calculated heats of reaction (gas phase, 298.15 K, machine-learned potential, ±3 kJ/mol):

reaction,reaction enthalpy (kJ/mol),ΔG (kJ/mol)
CN(CC(F)(F)F)C(=O)Cc1ccncc1 + ClCl ⇌ CN(CC(F)(F)F)C(=O)Cc1ccncc1Cl + Cl,-122.6,-118.2
CN(CC(F)(F)F)C(=O)Cc1ccncc1 + O[N+](=O)[O-] ⇌ CN(CC(F)(F)F)C(=O)Cc1ccncc1[N+](=O)[O-] + O,-114.4,-106.8
CN(CC(F)(F)F)C(=O)Cc1ccncc1 + O ⇌ CNCC(F)(F)F + O=C(O)Cc1ccncc1,24.8,13.9
CN(CC(F)(F)F)C(=O)Cc1ccncc1 + C ⇌ CC(F)(F)F + CN(C)C(=O)Cc1ccncc1,1.8,-9.4
CN(CC(F)(F)F)C(=O)Cc1ccncc1 + ClCl ⇌ CN(CC(F)(F)F)C(=O)Cc1ccnc(Cl)c1 + Cl,-127.9,-124.8
CN(CC(F)(F)F)C(=O)Cc1ccncc1 + ClCl ⇌ O=C(Cc1ccncc1)N(CCl)CC(F)(F)F + Cl,-124.5,-120.4
CN(CC(F)(F)F)C(=O)Cc1ccncc1 + C ⇌ CC(=O)N(C)CC(F)(F)F + Cc1ccncc1,7.3,-8.5
CN(CC(F)(F)F)C(=O)Cc1ccncc1 + O[N+](=O)[O-] ⇌ CN(CC(F)(F)F)C(=O)Cc1ccnc([N+](=O)[O-])c1 + O,-119.6,-112.2
COC(=O)c1ccc(C2CC2)o1 + ClCl ⇌ COC(=O)c1cc(Cl)c(C2CC2)o1 + Cl,-110.8,-109.4
COC(=O)c1ccc(C2CC2)o1 + O[N+](=O)[O-] ⇌ COC(=O)c1oc(C2CC2)cc1[N+](=O)[O-] + O,-88.7,-83.3
COC(=O)c1ccc(C2CC2)o1 + [H][H] ⇌ COC(=O)c1ccc(C(C)C)o1,-154.9,-121.5
COC(=O)c1ccc(C2CC2)o1 + [H][H] ⇌ CCCc1ccc(C(=O)OC)o1,-149.7,-116.9
COC(=O)c1ccc(C2CC2)o1 + C ⇌ COC=O + Cc1ccc(C2CC2)o1,32.3,22.3
COC(=O)c1ccc(C2CC2)o1 + ClCl ⇌ COC(=O)c1oc(C2CC2)cc1Cl + Cl,-100.2,-98.3
COC(=O)c1ccc(C2CC2)o1 + O ⇌ CO + O=C(O)c1ccc(C2CC2)o1,19.7,14.8
COC(=O)c1ccc(C2CC2)o1 + ClCl ⇌ O=C(OCCl)c1ccc(C2CC2)o1 + Cl,-112.5,-110.3
NC(=O)c1ccc(C(N)=O)[nH]1 + O[N+](=O)[O-] ⇌ NC(=O)c1cc([N+](=O)[O-])c(C(N)=O)[nH]1 + O,-125.9,-119.1
NC(=O)c1ccc(C(N)=O)[nH]1 + O ⇌ N + NC(=O)c1ccc(C(=O)O)[nH]1,4.4,3.5
NC(=O)c1ccc(C(N)=O)[nH]1 + C ⇌ Cc1ccc(C(N)=O)[nH]1 + NC=O,40.7,29.0